## Computed conformers of O=C(N[C@@H]1CC[C@@H]2CCCC[C@@H]2C1)c1nnns1 (isolated molecules, atoms numbered as in the SMILES, hydrogens last, machine-learned potential, ±0.1 kcal/mol)

| conformer | shape | relative energy (kcal/mol) |
| --- | --- | --- |
| 1 | O1-C2-N3-C4 -3°; C2-N3-C4-C5 -81°; O1-C2-C14-N15 178° | 0.00 |
| 2 | O1-C2-N3-C4 3°; C2-N3-C4-C5 -156°; O1-C2-C14-N15 -179° | 0.50 |
| 3 | O1-C2-N3-C4 -1°; C2-N3-C4-C5 -75°; O1-C2-C14-N15 179° | 0.62 |
| 4 | O1-C2-N3-C4 0°; C2-N3-C4-C5 63°; O1-C2-C14-N15 -179° | 1.37 |
| 5 | O1-C2-N3-C4 -1°; C2-N3-C4-C5 59°; O1-C2-C14-N15 179° | 1.88 |